Computed positions (Å), a relaxed molecule. Atoms in the order of the SMILES, hydrogens last

25
C10H12F2O
C 2.941 0.986 -2.455
C 1.897 1.309 -1.680
C 1.125 0.286 -1.001
C 0.044 0.445 -0.207
C -0.489 1.806 0.054
O 0.189 2.802 0.203
C -2.010 2.004 0.113
F -2.616 1.352 -0.909
F -2.505 1.501 1.271
C -0.680 -0.719 0.401
C -0.631 -0.926 1.940
C -0.656 -2.445 1.672
C -0.124 -2.151 0.252
H 3.520 1.742 -2.966
H 3.243 -0.045 -2.585
H 1.623 2.345 -1.543
H 1.443 -0.731 -1.199
H -2.250 3.064 0.054
H -1.725 -0.714 0.089
H 0.338 -0.614 2.330
H -1.425 -0.486 2.535
H -0.054 -3.085 2.312
H -1.676 -2.823 1.642
H -0.483 -2.752 -0.580
H 0.966 -2.152 0.257

Bonds of each atom but hydrogen, with their lengths:
C1: C2 1.340, H14 1.081, H15 1.082
C2: C1 1.340, C3 1.450, H16 1.080
C3: C2 1.450, C4 1.351, H17 1.084
C4: C3 1.351, C5 1.485, C10 1.500
C5: C4 1.485, O6 1.214, C7 1.535
O6: C5 1.214
C7: C5 1.535, F8 1.355, F9 1.356, H18 1.088
F8: C7 1.355
F9: C7 1.356
C10: C4 1.500, C11 1.554, C13 1.543, H19 1.091
C11: C10 1.554, C12 1.543, H20 1.090, H21 1.085
C12: C11 1.543, C13 1.545, H22 1.087, H23 1.088
C13: C10 1.543, C12 1.545, H24 1.087, H25 1.090

Double bonds: C1=C2, C3=C4, C5=O6

C3=C4 Z: C2 and C5 on the same side

SMILES: C=C/C=C(\C(=O)C(F)F)C1CCC1